# Calculated bond dissociation enthalpies (isolated molecules, 298.15 K, some bonds left out, ±1.9 kJ/mol)

## COCCCN(C)C

bond  radicals formed        bond dissociation enthalpy (kJ/mol)
C-H   COC[CH]CN(C)C + [H]    417
C-H   [CH2]OCCCN(C)C + [H]   402
C-H   CO[CH]CCN(C)C + [H]    399
C-H   [CH2]N(C)CCCOC + [H]   389
C-H   COCC[CH]N(C)C + [H]    387
C-C   [CH2]OC + [CH2]CN(C)C  362
C-O   C[O] + [CH2]CCN(C)C    360
C-O   [CH3] + CN(C)CCC[O]    348
C-C   [CH2]COC + [CH2]N(C)C  343
C-N   [CH2]CCOC + C[N]C      333
C-N   C[N]CCCOC + [CH3]      324

## COCCCNC(C)=O

bond  radicals formed          bond dissociation enthalpy (kJ/mol)
N-H   COCCC[N]C(C)=O + [H]     451
C-H   COC[CH]CNC(C)=O + [H]    423
C-H   [CH2]C(=O)NCCCOC + [H]   412
C-N   [CH2]CCOC + CC([NH])=O   407
C-N   COCCC[NH] + C[C]=O       406
C-H   [CH2]OCCCNC(C)=O + [H]   404
C-H   CO[CH]CCNC(C)=O + [H]    401
C-H   COCC[CH]NC(C)=O + [H]    384
C-C   [CH2]OC + [CH2]CNC(C)=O  371
C-C   COCCCN[C]=O + [CH3]      368
C-O   C[O] + [CH2]CCNC(C)=O    365
C-C   [CH2]COC + [CH2]NC(C)=O  358
C-O   [CH3] + CC(=O)NCCC[O]    354

## COCCCN[N+](=O)[O-]

bond  radicals formed                bond dissociation enthalpy (kJ/mol)
N-H   COCCC[N][N+](=O)[O-] + [H]     425
C-H   COC[CH]CN[N+](=O)[O-] + [H]    421
C-H   [CH2]OCCCN[N+](=O)[O-] + [H]   407
C-H   CO[CH]CCN[N+](=O)[O-] + [H]    401
C-N   [CH2]CCOC + [NH][N+](=O)[O-]   392
C-H   COCC[CH]N[N+](=O)[O-] + [H]    388
C-C   [CH2]OC + [CH2]CN[N+](=O)[O-]  376
C-O   C[O] + [CH2]CCN[N+](=O)[O-]    368
C-C   [CH2]COC + [CH2]N[N+](=O)[O-]  365
C-O   [CH3] + [O]CCCN[N+](=O)[O-]    359
N-N   COCCC[NH] + O=[N+][O-]         219

## COCCCS(C)=O

bond  radicals formed         bond dissociation enthalpy (kJ/mol)
C-H   [CH2]S(=O)CCCOC + [H]   424
C-H   COC[CH]CS(C)=O + [H]    414
C-H   COCC[CH]S(C)=O + [H]    413
C-H   [CH2]OCCCS(C)=O + [H]   404
C-H   CO[CH]CCS(C)=O + [H]    398
C-C   [CH2]COC + [CH2]S(C)=O  382
C-O   C[O] + [CH2]CCS(C)=O    363
C-C   [CH2]OC + [CH2]CS(C)=O  360
C-O   [CH3] + CS(=O)CCC[O]    353
C-S   [CH2]CCOC + C[S]=O      232
C-S   COCCC[S]=O + [CH3]      228

## COOCCCC(N)=O

bond  radicals formed          bond dissociation enthalpy (kJ/mol)
N-H   COOCCCC([NH])=O + [H]    473
C-H   COOC[CH]CC(N)=O + [H]    416
C-N   COOCCC[C]=O + [NH2]      414
C-H   COOCC[CH]C(N)=O + [H]    398
C-C   [CH2]COOC + [CH2]C(N)=O  372
C-C   [CH2]CCOOC + N[C]=O      370
C-O   CO[O] + [CH2]CCC(N)=O    295
C-O   [CH3] + NC(=O)CCCO[O]    278
O-O   C[O] + NC(=O)CCC[O]      160

## COOCCCF

bond  radicals formed     bond dissociation enthalpy (kJ/mol)
C-F   [CH2]CCOOC + [F]    474
C-H   COOC[CH]CF + [H]    424
C-H   COOCC[CH]F + [H]    419
C-C   [CH2]COOC + [CH2]F  392
C-O   CO[O] + [CH2]CCF    291
C-O   [CH3] + [O]OCCCF    280
O-O   C[O] + [O]CCCF      161

## CP(C)(=O)CCCBr

bond  radicals formed            bond dissociation enthalpy (kJ/mol)
C-H   [CH2]P(C)(=O)CCCBr + [H]   430
C-H   CP(C)(=O)CC[CH]Br + [H]    414
C-H   CP(C)(=O)[CH]CCBr + [H]    411
C-H   CP(C)(=O)C[CH]CBr + [H]    397
C-C   [CH2]CP(C)(C)=O + [CH2]Br  375
C-C   [CH2]P(C)(C)=O + [CH2]CBr  368
C-P   [CH3] + C[P](=O)CCCBr      362
C-P   C[P](C)=O + [CH2]CCBr      359
C-Br  [CH2]CCP(C)(C)=O + [Br]    301

## CP(C)CCCBr

bond  radicals formed        bond dissociation enthalpy (kJ/mol)
C-H   CP(C)CC[CH]Br + [H]    413
C-H   [CH2]P(C)CCCBr + [H]   408
C-H   CP(C)[CH]CCBr + [H]    398
C-H   CP(C)C[CH]CBr + [H]    396
C-C   [CH2]CP(C)C + [CH2]Br  370
C-C   [CH2]P(C)C + [CH2]CBr  344
C-P   [CH3] + C[P]CCCBr      310
C-P   C[P]C + [CH2]CCBr      305
C-Br  [CH2]CCP(C)C + [Br]    299